Calculated positions (Å) and forces (kcal/mol/Å, ±0.2), a distorted molecule. Atoms in the order of the SMILES, hydrogens last

C=C[C@H]1CC[C@@H](C(=C)C)C1=O

Energy above the relaxed shape: 48.0 kcal/mol

Positions:
C1 1.394 -1.467 -2.722
C2 0.472 -1.783 -1.874
C3 0.536 -1.518 -0.286
C4 1.658 -0.536 0.113
C5 1.074 -0.015 1.482
C6 -0.558 0.120 1.266
C7 -0.959 1.437 0.803
C8 -0.143 2.317 0.344
C9 -2.438 1.547 0.697
C10 -0.731 -1.016 0.205
O11 -1.842 -1.333 -0.063
H12 2.304 -0.837 -2.440
H13 1.274 -1.644 -3.775
H14 -0.466 -2.296 -2.172
H15 0.654 -2.498 0.087
H16 2.538 -0.935 0.268
H17 1.649 0.322 -0.578
H18 1.507 0.803 1.806
H19 1.225 -0.816 2.291
H20 -1.032 -0.259 2.184
H21 -0.498 3.312 0.002
H22 0.881 2.242 0.336
H23 -2.838 1.506 1.805
H24 -2.911 0.845 0.212
H25 -2.756 2.523 0.326

Forces:
C1 63.2 46.2 -22.0
C2 -57.6 -16.9 75.1
C3 45.4 4.4 -99.2
C4 -144.2 54.3 18.8
C5 -73.9 -117.8 -19.2
C6 105.1 -54.7 20.4
C7 -63.6 -46.4 -5.6
C8 -5.1 89.5 -26.8
C9 20.6 110.1 119.5
C10 -19.7 64.9 48.0
O11 -35.6 -34.0 -28.4
H12 -29.2 -26.8 -6.7
H13 0.0 -4.2 -5.1
H14 18.1 7.4 2.4
H15 9.5 -26.7 20.6
H16 104.0 -46.9 7.1
H17 7.4 -12.6 2.2
H18 46.5 97.1 36.4
H19 -3.2 22.6 -27.3
H20 -5.5 12.6 -8.6
H21 0.5 -20.7 1.9
H22 49.8 -9.6 4.1
H23 11.6 0.0 -44.7
H24 -47.1 -90.6 -60.8
H25 3.1 -1.1 -1.7